Calculated enthalpies of isomers (isolated molecules, 298.15 K, ±0.01 eV)

**C11H19NO2S**

isomer: relative enthalpy (eV)
CS[C@@H]1CC[C@H](NC(C)=O)C[C@H]1C(C)=O: 0.000
CS[C@@H]1CC[C@@H](NC(C)=O)C[C@H]1C(C)=O: 0.015
CS[C@@H]1CC[C@H](NC(C)=O)C[C@@H]1C(C)=O: 0.058
CS[C@@H]1CC[C@@H](NC(C)=O)C[C@@H]1C(C)=O: 0.139

**C7H9NO2**

C=C/N=C/C=C/CC(=O)O: 0.000
C=C/N=C/C=C\CC(=O)O: 0.000
C=C/N=C\C=C\CC(=O)O: 0.186
C=C/N=C\C=C/CC(=O)O: 0.260

**C12H18O2**

COC(=O)[C@@H]1C=CCC[C@H]1C1CCC1: 0.000
COC(=O)[C@@H]1C=CCC[C@@H]1C1CCC1: 0.015